Calculated positions (Å), a relaxed molecule. Atoms in the order of the SMILES, hydrogens last

## CP(C)[C@@H]1CC[C@@H](c2ccc(C#N)cc2)C1

{"atoms": ["C", "P", "C", "C", "C", "C", "C", "C", "C", "C", "C", "C", "N", "C", "C", "C", "H", "H", "H", "H", "H", "H", "H", "H", "H", "H", "H", "H", "H", "H", "H", "H", "H", "H"],
 "positions": [[2.297, -3.035, -0.474], [0.924, -2.873, -1.684], [-0.103, -4.293, -1.136], [-0.007, -1.503, -0.881], [-1.344, -1.177, -1.549], [-1.691, 0.184, -0.954], [-0.349, 0.95, -0.922], [-0.248, 1.894, 0.245], [-0.175, 1.404, 1.553], [-0.104, 2.263, 2.637], [-0.107, 3.645, 2.427], [-0.037, 4.537, 3.546], [0.018, 5.256, 4.452], [-0.178, 4.151, 1.13], [-0.246, 3.275, 0.054], [0.741, -0.162, -0.935], [1.928, -3.095, 0.551], [2.97, -2.181, -0.561], [2.872, -3.935, -0.696], [-0.292, -4.265, -0.061], [-1.055, -4.288, -1.665], [0.407, -5.225, -1.379], [-0.197, -1.773, 0.166], [-1.203, -1.096, -2.631], [-2.111, -1.928, -1.365], [-2.458, 0.725, -1.507], [-2.057, 0.05, 0.067], [-0.26, 1.539, -1.835], [-0.174, 0.335, 1.724], [-0.047, 1.875, 3.643], [-0.177, 5.219, 0.972], [-0.298, 3.672, -0.952], [1.449, -0.05, -0.114], [1.313, -0.097, -1.864]]}

Triple bond: C12#N13
Aromatic bonds: C8:C9, C8:C15, C9:C10, C10:C11, C11:C14, C14:C15

Angles: C1–P2–C3 99°, C1–P2–C4 99°, C3–P2–C4 99°, P2–C4–C5 114°, P2–C4–C16 113°, C5–C4–C16 103°, C4–C5–C6 103°, C5–C6–C7 105°, C6–C7–C8 113°, C6–C7–C16 105°, C8–C7–C16 114°, C7–C8–C9 121°, C7–C8–C15 121°, C9–C8–C15 118°, C8–C9–C10 121°, C9–C10–C11 120°, C10–C11–C12 120°, C10–C11–C14 120°, C12–C11–C14 120°, C11–C12–N13 180°, C11–C14–C15 120°, C8–C15–C14 121°, C4–C16–C7 106°